Calculated conformers (isolated molecules, atoms numbered as in the SMILES, hydrogens last, from a machine-learned potential, ±0.4 kJ/mol)

**CC(C)/C=C\[C@H](C=O)c1ccc(F)cc1**

conformer,shape,ΔE (kJ/mol)
1,C1-C2-C4-C5 133°; C4-C5-C6-C7 -172°; C5-C6-C7-O8 -7°; C5-C6-C9-C10 -127°,0.00
2,C1-C2-C4-C5 130°; C4-C5-C6-C7 -129°; C5-C6-C7-O8 128°; C5-C6-C9-C10 -7°,2.52
3,C1-C2-C4-C5 122°; C4-C5-C6-C7 -108°; C5-C6-C7-O8 -117°; C5-C6-C9-C10 -110°,5.41
4,C1-C2-C4-C5 127°; C4-C5-C6-C7 52°; C5-C6-C7-O8 -136°; C5-C6-C9-C10 -173°,7.19

**O=Cn1nc(Br)c2c1[C@H]1CC[C@@]1(C(=O)O)C2**

conformer,shape,ΔE (kJ/mol)
1,O1-C2-N3-N4 179°; C11-C12-C13-O14 132°; C12-C13-O15-H23 -180°,0.00
2,O1-C2-N3-N4 179°; C11-C12-C13-O14 -83°; C12-C13-O15-H23 -177°,1.41
3,O1-C2-N3-N4 0°; C11-C12-C13-O14 -84°; C12-C13-O15-H23 -177°,21.75
4,O1-C2-N3-N4 180°; C11-C12-C13-O14 17°; C12-C13-O15-H23 2°,23.45

**CP(C)c1cccc(C(=O)Oc2cccc(B(O)O)c2)c1**

conformer,shape,ΔE (kJ/mol)
1,C1-P2-C4-C5 -50°; C7-C8-C9-O10 2°; C8-C9-O11-C12 -180°; C9-O11-C12-C13 -56°; C15-C16-B17-O18 178°,0.00
2,C1-P2-C4-C5 -174°; C7-C8-C9-O10 -2°; C8-C9-O11-C12 179°; C9-O11-C12-C13 -121°; C15-C16-B17-O18 -178°,7.86
3,C1-P2-C4-C5 17°; C7-C8-C9-O10 -177°; C8-C9-O11-C12 -179°; C9-O11-C12-C13 -109°; C15-C16-B17-O18 1°,8.65
4,C1-P2-C4-C5 -47°; C7-C8-C9-O10 180°; C8-C9-O11-C12 -179°; C9-O11-C12-C13 60°; C15-C16-B17-O18 0°,8.79
5,C1-P2-C4-C5 139°; C7-C8-C9-O10 0°; C8-C9-O11-C12 179°; C9-O11-C12-C13 121°; C15-C16-B17-O18 -28°,12.28